# Proton affinities, computed (gas phase, 298.15 K, ±0.02 eV)

## CC(=O)C1CN(C#N)CCO1

| ion formed | atom | proton affinity (eV) |
| --- | --- | --- |
| CC(=O)C1CN(C#[NH+])CCO1 | N | 8.844 |
| CC(=O)C1C[NH+](C#N)CCO1 | N | 8.539 |
| CC(=[OH+])C1CN(C#N)CCO1 | O | 8.462 |
| CC(=O)C1CN(C#N)CC[OH+]1 | O | 8.195 |

## CC(=O)NCC(=O)Nc1cccc(CO)c1

| ion formed | atom | proton affinity (eV) |
| --- | --- | --- |
| CC(=O)NCC(=[OH+])Nc1cccc(CO)c1 | O | 9.714 |
| CC(=[OH+])NCC(=O)Nc1cccc(CO)c1 | O | 9.614 |